Torsional profiles of FC(F)(F)[C@@H]1CCN=N1, computed (isolated molecules, the rest relaxed at each angle, atoms numbered as in the SMILES, hydrogens last, ±0.1 kcal/mol):

F1-C2-C5-C6 angle (degrees): torsional energy (kcal/mol)
- -150: 2.1
- -120: 4.6
- -90: 2.3
- -60: 0.0
- -30: 2.2
- 0: 4.6
- 30: 2.2
- 60: 0.0
- 90: 2.3
- 120: 4.6
- 150: 2.3
- 180: 0.0